**Electron affinities of radicals, calculated (gas phase, 298.15 K, ±0.02 eV)**

radical	anion	electron affinity (eV)
[NH]Cc1ccc(N)o1	[NH-]Cc1ccc(N)o1	0.902
[NH]c1ccc(CN)o1	[NH-]c1ccc(CN)o1	1.314